## Conformers, calculated (gas phase, atoms numbered as in the SMILES, hydrogens last, ±0.004 eV)

### CC(=O)C/N=C/CC=O

| conformer | shape | ΔE (eV) |
| --- | --- | --- |
| 1 | C1-C2-C4-N5 33°; C2-C4-N5-C6 127°; N5-C6-C7-C8 -124°; C6-C7-C8-O9 0° | 0.000 |
| 2 | C1-C2-C4-N5 -155°; C2-C4-N5-C6 -82°; N5-C6-C7-C8 126°; C6-C7-C8-O9 -1° | 0.024 |
| 3 | C1-C2-C4-N5 -156°; C2-C4-N5-C6 -84°; N5-C6-C7-C8 -11°; C6-C7-C8-O9 127° | 0.034 |
| 4 | C1-C2-C4-N5 155°; C2-C4-N5-C6 86°; N5-C6-C7-C8 100°; C6-C7-C8-O9 125° | 0.036 |

### CC(=O)C/N=C\CC=O

| conformer | shape | ΔE (eV) |
| --- | --- | --- |
| 1 | C1-C2-C4-N5 -155°; C2-C4-N5-C6 -75°; N5-C6-C7-C8 121°; C6-C7-C8-O9 100° | 0.000 |
| 2 | C1-C2-C4-N5 -58°; C2-C4-N5-C6 -71°; N5-C6-C7-C8 98°; C6-C7-C8-O9 -1° | 0.024 |
| 3 | C1-C2-C4-N5 158°; C2-C4-N5-C6 77°; N5-C6-C7-C8 103°; C6-C7-C8-O9 -116° | 0.041 |
| 4 | C1-C2-C4-N5 -72°; C2-C4-N5-C6 -81°; N5-C6-C7-C8 -142°; C6-C7-C8-O9 4° | 0.055 |

### CC(=O)C/N=C/CCO

| conformer | shape | ΔE (eV) |
| --- | --- | --- |
| 1 | C1-C2-C4-N5 -28°; C2-C4-N5-C6 -122°; N5-C6-C7-C8 9°; C6-C7-C8-O9 -61°; C7-C8-O9-H20 64°; hydrogen bond O9-H···N5 2.10 Å | 0.000 |
| 2 | C1-C2-C4-N5 -30°; C2-C4-N5-C6 -127°; N5-C6-C7-C8 -10°; C6-C7-C8-O9 63°; C7-C8-O9-H20 -62°; hydrogen bond O9-H···N5 2.10 Å | 0.004 |
| 3 | C1-C2-C4-N5 -160°; C2-C4-N5-C6 -88°; N5-C6-C7-C8 -104°; C6-C7-C8-O9 64°; C7-C8-O9-H20 -61°; hydrogen bond O9-H···O3 2.10 Å | 0.038 |
| 4 | C1-C2-C4-N5 -31°; C2-C4-N5-C6 -125°; N5-C6-C7-C8 0°; C6-C7-C8-O9 -180°; C7-C8-O9-H20 -179° | 0.126 |
| 5 | C1-C2-C4-N5 -28°; C2-C4-N5-C6 -127°; N5-C6-C7-C8 116°; C6-C7-C8-O9 62°; C7-C8-O9-H20 -178° | 0.136 |